## Geometry and vibrations (computed, gas phase, Å, at the energy minimum)

### Cc1c(Br)cnnc1/C(=N/O)OC(C)(C)N, C9H13BrN4O2

29
C9H13BrN4O2
C 2.543 -2.033 0.771
C 1.066 -2.066 1.005
C 0.436 -3.093 1.684
Br 1.376 -4.589 2.336
C -0.937 -3.039 1.912
N -1.690 -2.024 1.513
N -1.120 -1.027 0.848
C 0.185 -1.045 0.582
C 0.632 0.136 -0.211
N 1.479 -0.098 -1.145
O 1.808 1.066 -1.842
O 0.173 1.340 0.131
C -1.057 1.925 -0.515
C -1.421 1.135 -1.754
C -0.643 3.344 -0.831
N -2.140 1.909 0.404
H 2.903 -1.010 0.735
H 2.785 -2.496 -0.185
H 3.058 -2.578 1.558
H -1.447 -3.830 2.442
H 2.448 0.740 -2.480
H -1.724 0.123 -1.489
H -2.264 1.630 -2.230
H -0.587 1.099 -2.451
H -0.350 3.857 0.085
H 0.204 3.340 -1.512
H -1.478 3.876 -1.281
H -1.916 2.454 1.226
H -2.322 0.956 0.695

Frequencies (harmonic, cm-1): 26, 58, 69, 75, 122, 128, 154, 173, 216, 227, 240, 252, 280, 292, 310, 338, 350, 369, 385, 422, 428, 445, 458, 489, 508, 519, 574, 594, 626, 754, 763, 803, 833, 840, 866, 916, 934, 954, 992, 1021, 1036, 1047, 1058, 1092, 1117, 1131, 1166, 1203, 1252, 1290, 1324, 1370, 1379, 1411, 1422, 1423, 1432, 1455, 1478, 1488, 1491, 1498, 1510, 1511, 1566, 1590, 1676, 1685, 3051, 3057, 3060, 3132, 3132, 3138, 3151, 3156, 3163, 3206, 3496, 3589, 3834
Zero-point energy: 593 kJ/mol
Entropy at 298.15 K (vibrations below 60 cm^-1 counted as 60): 544.4 J/(mol K)
Rotational constants (GHz): 0.972, 0.196, 0.171

### CC[C@H](N)CSC, C5H13NS

20
C5H13NS
C 1.893 1.909 -0.167
C 1.600 0.445 0.128
C 0.111 0.146 0.248
N -0.459 0.884 1.369
C -0.097 -1.342 0.487
S -1.822 -1.865 0.604
C -2.337 -1.615 -1.104
H 1.570 2.551 0.652
H 2.960 2.074 -0.308
H 1.384 2.233 -1.077
H 2.015 -0.176 -0.669
H 2.084 0.149 1.061
H -0.359 0.410 -0.712
H -1.417 0.587 1.512
H -0.481 1.875 1.171
H 0.350 -1.614 1.445
H 0.392 -1.923 -0.297
H -2.329 -0.562 -1.378
H -1.700 -2.179 -1.782
H -3.355 -1.988 -1.183

Frequencies (harmonic, cm-1): 55, 82, 126, 160, 193, 234, 252, 313, 334, 357, 469, 491, 722, 777, 782, 824, 872, 919, 970, 976, 1006, 1031, 1079, 1118, 1175, 1206, 1262, 1284, 1305, 1350, 1359, 1397, 1413, 1424, 1452, 1477, 1484, 1493, 1506, 1518, 1654, 2946, 3029, 3034, 3041, 3045, 3075, 3104, 3109, 3118, 3129, 3145, 3492, 3585
Zero-point energy: 471 kJ/mol
Entropy at 298.15 K (vibrations below 60 cm^-1 counted as 60): 400.8 J/(mol K)
Rotational constants (GHz): 4.434, 0.999, 0.967

### C[Si](C)(CC(=O)N[C@H]1CC[C@@H]2NCC[C@H]21)c1ccnnc1, C15H24N4OSi

45
C15H24N4OSi
C 1.868 2.710 -2.829
Si 1.228 0.968 -2.866
C 1.605 0.111 -4.477
C 1.952 -0.018 -1.420
C 1.225 0.412 -0.175
O 1.402 1.515 0.328
N 0.292 -0.453 0.293
C -0.679 -0.050 1.299
C -1.980 -0.905 1.184
C -2.021 -1.850 2.420
C -0.578 -1.811 2.887
N -0.185 -2.061 4.262
C 1.080 -1.292 4.460
C 1.182 -0.299 3.270
C -0.228 -0.350 2.721
C -0.627 0.967 -2.556
C -1.255 1.921 -1.770
C -2.609 1.753 -1.486
N -3.334 0.721 -1.914
N -2.753 -0.203 -2.680
C -1.464 -0.073 -2.987
H 2.933 2.726 -3.067
H 1.351 3.342 -3.552
H 1.745 3.133 -1.832
H 2.683 0.063 -4.636
H 1.224 -0.910 -4.495
H 1.167 0.650 -5.318
H 1.857 -1.089 -1.606
H 3.009 0.228 -1.314
H 0.135 -1.305 -0.214
H -0.866 1.011 1.145
H -1.977 -1.467 0.248
H -2.858 -0.264 1.143
H -2.661 -1.442 3.203
H -2.387 -2.843 2.163
H 0.034 -2.386 2.170
H -0.038 -3.042 4.448
H 1.952 -1.948 4.496
H 1.028 -0.761 5.410
H 1.505 0.691 3.584
H 1.886 -0.663 2.520
H -0.894 0.202 3.393
H -0.717 2.766 -1.359
H -3.148 2.465 -0.876
H -1.085 -0.869 -3.618

Frequencies (harmonic, cm-1): 21, 25, 30, 40, 57, 58, 74, 85, 116, 120, 154, 164, 165, 174, 188, 200, 215, 245, 270, 296, 310, 358, 359, 378, 423, 432, 455, 472, 552, 586, 597, 618, 652, 672, 698, 708, 722, 734, 742, 759, 775, 777, 804, 816, 841, 851, 856, 864, 869, 882, 908, 927, 962, 962, 978, 987, 998, 1006, 1016, 1030, 1067, 1071, 1082, 1108, 1125, 1148, 1153, 1154, 1159, 1170, 1180, 1198, 1217, 1236, 1238, 1271, 1283, 1286, 1290, 1296, 1300, 1310, 1317, 1329, 1343, 1361, 1376, 1398, 1406, 1423, 1439, 1454, 1458, 1463, 1466, 1475, 1482, 1488, 1501, 1512, 1532, 1534, 1561, 1610, 1713, 2905, 3017, 3030, 3031, 3032, 3048, 3051, 3060, 3061, 3077, 3091, 3106, 3112, 3113, 3114, 3117, 3119, 3126, 3126, 3163, 3178, 3193, 3550, 3642
Zero-point energy: 999 kJ/mol
Entropy at 298.15 K (vibrations below 60 cm^-1 counted as 60): 651.9 J/(mol K)
Rotational constants (GHz): 0.471, 0.192, 0.157

### C[Si](C)(CC(=O)N[C@H]1CC[C@@H]2NCC[C@@H]21)c1ccnnc1, C15H24N4OSi

45
C15H24N4OSi
C 0.653 4.493 1.906
Si 1.153 2.740 1.518
C 2.828 2.330 2.207
C 1.139 2.465 -0.356
C 1.024 0.984 -0.591
O 1.935 0.217 -0.299
N -0.174 0.549 -1.047
C -0.540 -0.852 -1.077
C -2.009 -1.090 -0.748
C -2.184 -2.552 -1.143
C -1.390 -2.702 -2.452
N -0.652 -3.970 -2.523
C 0.705 -3.653 -2.058
C 1.010 -2.251 -2.590
C -0.339 -1.545 -2.433
C -0.121 1.545 2.214
C 0.170 0.215 2.482
C -0.866 -0.612 2.909
N -2.124 -0.204 3.067
N -2.425 1.071 2.825
C -1.462 1.900 2.423
H 1.374 5.193 1.481
H -0.327 4.741 1.499
H 0.623 4.660 2.983
H 3.129 1.330 1.894
H 2.831 2.378 3.296
H 3.575 3.033 1.835
H 2.084 2.816 -0.770
H 0.324 3.025 -0.819
H -0.887 1.229 -1.244
H 0.084 -1.346 -0.328
H -2.254 -0.880 0.293
H -2.632 -0.449 -1.380
H -1.729 -3.196 -0.388
H -3.223 -2.857 -1.248
H -2.058 -2.627 -3.310
H -0.592 -4.258 -3.492
H 0.707 -3.648 -0.965
H 1.408 -4.416 -2.385
H 1.806 -1.740 -2.049
H 1.287 -2.314 -3.644
H -0.522 -0.819 -3.226
H 1.164 -0.190 2.345
H -0.698 -1.657 3.130
H -1.802 2.915 2.259

Frequencies (harmonic, cm-1): 19, 29, 34, 42, 58, 66, 86, 117, 121, 143, 156, 163, 174, 186, 200, 202, 248, 256, 293, 302, 316, 358, 377, 388, 432, 444, 464, 480, 539, 568, 607, 620, 656, 673, 697, 707, 721, 739, 747, 758, 774, 777, 816, 833, 837, 844, 854, 863, 869, 901, 918, 934, 954, 963, 972, 982, 999, 1007, 1018, 1032, 1045, 1071, 1082, 1120, 1126, 1130, 1134, 1146, 1155, 1163, 1169, 1171, 1209, 1229, 1243, 1274, 1286, 1290, 1296, 1297, 1305, 1316, 1321, 1326, 1342, 1349, 1357, 1362, 1387, 1412, 1454, 1458, 1463, 1464, 1466, 1475, 1482, 1494, 1496, 1506, 1513, 1547, 1560, 1610, 1708, 3012, 3030, 3031, 3034, 3043, 3049, 3049, 3053, 3064, 3079, 3104, 3107, 3111, 3112, 3114, 3115, 3116, 3117, 3127, 3167, 3179, 3194, 3519, 3639
Zero-point energy: 1001 kJ/mol
Entropy at 298.15 K (vibrations below 60 cm^-1 counted as 60): 640.7 J/(mol K)
Rotational constants (GHz): 0.482, 0.190, 0.159

### O=C=C(CO)[N+](=O)[O-], C3H3NO4

11
C3H3NO4
O -0.103 0.248 -2.911
C -0.070 0.034 -1.784
C -0.080 -0.162 -0.467
C -0.665 0.775 0.544
O 0.312 1.457 1.292
N 0.624 -1.324 -0.029
O 1.077 -2.080 -0.882
O 0.732 -1.476 1.183
H -1.330 0.202 1.193
H -1.256 1.527 0.027
H 0.759 0.800 1.834

Frequencies (harmonic, cm-1): 92, 105, 147, 161, 266, 422, 458, 515, 544, 561, 685, 764, 851, 941, 1078, 1166, 1238, 1366, 1392, 1399, 1441, 1487, 1572, 2211, 3050, 3123, 3812
Zero-point energy: 184 kJ/mol
Entropy at 298.15 K (vibrations below 60 cm^-1 counted as 60): 363.3 J/(mol K)
Rotational constants (GHz): 2.592, 2.026, 1.208

### O=[N+]([O-])c1ccc([C@H](Cl)CCO)cc1, C9H10ClNO3

24
C9H10ClNO3
O 2.919 3.614 -0.500
N 2.167 3.057 -1.285
O 2.174 3.224 -2.496
C 1.185 2.114 -0.735
C 0.334 1.452 -1.604
C -0.588 0.560 -1.072
C -0.654 0.338 0.302
C -1.615 -0.689 0.832
Cl -2.576 -0.012 2.192
C -0.921 -1.958 1.314
C -0.116 -2.617 0.214
O -1.000 -2.875 -0.871
C 0.215 1.025 1.151
C 1.143 1.918 0.638
H 0.399 1.640 -2.664
H -1.258 0.023 -1.729
H -2.338 -0.939 0.062
H -1.681 -2.649 1.677
H -0.260 -1.715 2.147
H 0.700 -1.962 -0.104
H 0.317 -3.546 0.593
H -0.518 -3.340 -1.555
H 0.152 0.872 2.219
H 1.821 2.463 1.276

Frequencies (harmonic, cm-1): 31, 44, 58, 76, 128, 153, 162, 196, 259, 278, 303, 341, 367, 417, 456, 496, 527, 542, 628, 647, 704, 744, 773, 828, 852, 867, 879, 888, 924, 986, 999, 1035, 1078, 1083, 1109, 1122, 1134, 1186, 1198, 1230, 1243, 1270, 1302, 1329, 1345, 1375, 1382, 1387, 1451, 1456, 1480, 1529, 1535, 1586, 1650, 1656, 3018, 3054, 3065, 3111, 3135, 3195, 3196, 3235, 3236, 3859
Zero-point energy: 483 kJ/mol
Entropy at 298.15 K (vibrations below 60 cm^-1 counted as 60): 485.8 J/(mol K)
Rotational constants (GHz): 1.072, 0.317, 0.275